Proton affinities (calculated, isolated molecules, 298.15 K, ±0.5 kcal/mol):

**NCNS(=O)(=O)CF**

ion formed,atom,proton affinity (kcal/mol)
[NH3+]CNS(=O)(=O)CF,N,213.9

**NCS(=O)(=O)NCCl**

ion formed,atom,proton affinity (kcal/mol)
[NH3+]CS(=O)(=O)NCCl,N,207.8

**O=CCNS(=O)(=O)CF**

ion formed,atom,proton affinity (kcal/mol)
O=CCNS(=O)(=[OH+])CF,O,191.3
O=S(=O)(CF)NCC=[OH+],O,188.8

**O=CCS(=O)(=O)NCF**

ion formed,atom,proton affinity (kcal/mol)
O=CCS(=O)(=[OH+])NCF,O,188.2
O=S(=O)(CC=[OH+])NCF,O,187.4

**O=S(=O)(CBr)NCS**

ion formed,atom,proton affinity (kcal/mol)
O=S(=[OH+])(CBr)NCS,O,188.1
O=S(=O)(CBr)NC[SH2+],S,186.5

**O=S(=O)(CCO)NCO**

ion formed,atom,proton affinity (kcal/mol)
O=S(=O)(CC[OH2+])NCO,O,198.9
O=S(=[OH+])(CCO)NCO,O,198.4
O=S(=O)(CCO)NC[OH2+],O,197.4

**O=S(=O)(CCl)NCS**

ion formed,atom,proton affinity (kcal/mol)
O=S(=O)(CCl)NC[SH2+],S,189.2
O=S(=[OH+])(CCl)NCS,O,188.7

**O=S(=O)(CF)NCF**

ion formed,atom,proton affinity (kcal/mol)
O=S(=[OH+])(CF)NCF,O,180.1

**O=S(=O)(CO)NCCO**

ion formed,atom,proton affinity (kcal/mol)
O=S(=[OH+])(CO)NCCO,O,202.6
O=S(=O)(CO)NCC[OH2+],O,201.4
O=S(=O)(C[OH2+])NCCO,O,198.5

**O=S(=O)(CO)NCF**

ion formed,atom,proton affinity (kcal/mol)
O=S(=[OH+])(CO)NCF,O,184.6
O=S(=O)(C[OH2+])NCF,O,179.6

**O=S(=O)(CO)NCS**

ion formed,atom,proton affinity (kcal/mol)
O=S(=O)(CO)NC[SH2+],S,189.7
O=S(=[OH+])(CO)NCS,O,189.2
O=S(=O)(C[OH2+])NCS,O,187.6

**O=S(=O)(CS)NCBr**

ion formed,atom,proton affinity (kcal/mol)
O=S(=[OH+])(CS)NCBr,O,187.3
O=S(=O)(C[SH2+])NCBr,S,182.1